Acidities (calculated, isolated molecules, 298.15 K, from a machine-learned potential, ±2 kJ/mol)

CS(=O)(=O)n1ccnn1

ion formed,atom,deprotonation enthalpy (kJ/mol)
[CH2-]S(=O)(=O)n1ccnn1,C,1435

N#CCn1ccnn1

ion formed,atom,deprotonation enthalpy (kJ/mol)
N#C[CH-]n1ccnn1,C,1454

Nn1ccnn1

ion formed,atom,deprotonation enthalpy (kJ/mol)
[NH-]n1ccnn1,N,1500

O=C(O)Cn1ccnn1

ion formed,atom,deprotonation enthalpy (kJ/mol)
O=C([O-])Cn1ccnn1,O,1369
O=C(O)[CH-]n1ccnn1,C,1440